# Calculated geometry and vibrations (gas phase, Å, at the energy minimum)

## CN(c1ccc([C@H](CO)B(O)O)c(CO)c1)c1nnon1, C11H15BN4O5

36
C11H15BN4O5
C 3.876 0.919 -0.807
N 2.685 1.483 -0.182
C 1.519 0.687 -0.098
C 1.384 -0.432 -0.918
C 0.257 -1.238 -0.820
C -0.773 -0.971 0.082
C -1.994 -1.867 0.128
C -1.622 -3.346 0.136
O -0.814 -3.698 1.250
B -2.968 -1.480 -1.070
O -3.709 -0.345 -1.066
O -3.036 -2.321 -2.142
C -0.633 0.162 0.901
C -1.715 0.583 1.857
O -2.845 1.142 1.171
C 0.499 0.969 0.812
C 2.666 2.824 0.045
N 3.795 3.599 -0.191
N 3.496 4.785 0.096
O 2.197 4.823 0.520
N 1.671 3.553 0.484
H 3.991 -0.106 -0.465
H 3.808 0.932 -1.896
H 4.743 1.495 -0.506
H 2.142 -0.678 -1.646
H 0.175 -2.088 -1.484
H -2.530 -1.672 1.059
H -1.141 -3.633 -0.801
H -2.526 -3.945 0.224
H -0.006 -3.182 1.198
H -3.552 0.189 -0.273
H -3.639 -1.986 -2.810
H -2.106 -0.258 2.422
H -1.322 1.312 2.566
H -2.554 1.961 0.761
H 0.579 1.827 1.462

Frequencies (harmonic, cm-1): 18, 36, 47, 51, 68, 88, 92, 111, 121, 160, 172, 190, 201, 226, 271, 291, 300, 316, 336, 344, 364, 370, 392, 395, 448, 468, 508, 518, 554, 560, 606, 628, 632, 662, 678, 754, 756, 771, 805, 809, 826, 833, 882, 902, 919, 953, 970, 974, 984, 1030, 1038, 1048, 1051, 1055, 1089, 1122, 1146, 1154, 1158, 1187, 1200, 1207, 1209, 1220, 1242, 1289, 1314, 1325, 1352, 1373, 1379, 1381, 1390, 1414, 1422, 1450, 1463, 1467, 1495, 1507, 1520, 1523, 1532, 1547, 1614, 1640, 1665, 3040, 3043, 3059, 3063, 3114, 3128, 3130, 3183, 3184, 3216, 3221, 3645, 3816, 3820, 3846
Zero-point energy: 736 kJ/mol
Entropy at 298.15 K (vibrations below 60 cm^-1 counted as 60): 611.3 J/(mol K)
Rotational constants (GHz): 0.584, 0.158, 0.143

## O=C(/C=C\OC(F)(F)F)CBr, C5H4BrF3O2

15
C5H4BrF3O2
O -1.962 2.020 -1.470
C -1.274 1.294 -0.783
C -0.053 0.694 -1.362
C 0.717 -0.280 -0.878
O 0.443 -0.909 0.312
C 1.427 -1.708 0.797
F 1.709 -2.705 -0.040
F 1.006 -2.210 1.935
F 2.553 -1.034 1.003
C -1.671 1.030 0.651
Br -0.406 1.915 1.831
H 0.218 1.089 -2.330
H 1.581 -0.649 -1.410
H -1.648 -0.022 0.912
H -2.641 1.475 0.833

Frequencies (harmonic, cm-1): 19, 33, 61, 99, 129, 140, 218, 332, 345, 433, 440, 483, 580, 607, 624, 636, 736, 751, 808, 823, 909, 946, 958, 1076, 1142, 1226, 1232, 1255, 1279, 1302, 1328, 1444, 1470, 1705, 1732, 3123, 3204, 3206, 3224
Zero-point energy: 240 kJ/mol
Entropy at 298.15 K (vibrations below 60 cm^-1 counted as 60): 446.1 J/(mol K)
Rotational constants (GHz): 1.158, 0.492, 0.386